Reaction energies (calculated, gas phase, 298.15 K, ±0.6 to 1.2 kcal/mol)

| reaction | heat of reaction (kcal/mol) | Gibbs energy of reaction (kcal/mol) |
| --- | --- | --- |
| FC(F)(F)C1CCN(c2ccccc2)CC1 + chlorine, ClCl → FC(F)(F)C1CCN(c2ccccc2)C(Cl)C1 + hydrogen chloride, Cl | -35.2 | -34.6 |
| COCN(C)C(=O)CS + methane, C → COCN(C)C(C)=O + methanethiol, CS | 2.1 | -0.1 |
| CC(C)C#CC1CCCCC1 + methane, C → isopropylacetylene, C#CC(C)C + methylcyclohexane, CC1CCCCC1 | 6.0 | 4.5 |
| CC(C)(C)c1ccc2cc(C3CC3)oc2c1 + hydrogen, [H][H] → CC(C)c1cc2ccc(C(C)(C)C)cc2o1 | -37.7 | -29.8 |
| Nc1cnccc1CO + chlorine, ClCl → Nc1cnc(Cl)cc1CO + hydrogen chloride, Cl | -30.5 | -30.0 |
| CC1CCC(NCc2ncnnc2C(=O)OCC(=O)O)CC1 + chlorine, ClCl → CC1CCC(NCc2ncnnc2C(=O)OCC(=O)O)C(Cl)C1 + hydrogen chloride, Cl | -30.8 | -30.0 |
| CC(=O)NCc1ccc(OCc2nnno2)cc1 + chlorine, ClCl → CC(=O)NC(Cl)c1ccc(OCc2nnno2)cc1 + hydrogen chloride, Cl | -28.6 | -28.5 |
| CCC1(Br)CCCCC1 + hydrogen chloride, Cl → CCC1(Cl)CCCCC1 + hydrogen bromide, Br | 1.6 | 1.5 |
| CN(C)c1cc(Cl)on1 + chlorine, ClCl → CN(C)c1noc(Cl)c1Cl + hydrogen chloride, Cl | -23.4 | -22.6 |
| C#Cc1cccc(C(=O)OC)c1CN + chlorine, ClCl → C#Cc1c(Cl)ccc(C(=O)OC)c1CN + hydrogen chloride, Cl | -28.2 | -27.7 |
| CN(C)C(N)C(=O)OCC(N)=O + chlorine, ClCl → CN(C)C(N)C(=O)OC(Cl)C(N)=O + hydrogen chloride, Cl | -27.5 | -26.7 |
| N#CCC(CN)C(=O)O → N#CCCCN + carbon dioxide, O=C=O | -6.6 | -18.2 |